Calculated conformers (gas phase, atoms numbered as in the SMILES, hydrogens last, ±0.004 eV)

CSc1cccc(NC[C@@H]2C[C@@H]3S[C@@H]3C2)c1:

| conformer | shape | ΔE (eV) |
| --- | --- | --- |
| 1 | C1-S2-C3-C4 -1°; C6-C7-N8-C9 168°; C7-N8-C9-C10 87°; N8-C9-C10-C11 -174° | 0.000 |
| 2 | C1-S2-C3-C4 -2°; C6-C7-N8-C9 -166°; C7-N8-C9-C10 167°; N8-C9-C10-C11 55° | 0.010 |
| 3 | C1-S2-C3-C4 2°; C6-C7-N8-C9 -15°; C7-N8-C9-C10 88°; N8-C9-C10-C11 -176° | 0.017 |
| 4 | C1-S2-C3-C4 116°; C6-C7-N8-C9 166°; C7-N8-C9-C10 -169°; N8-C9-C10-C11 67° | 0.056 |

CSc1cccc(NCc2nnc(CCO)cc2C)c1:

| conformer | shape | ΔE (eV) |
| --- | --- | --- |
| 1 | C1-S2-C3-C4 180°; C6-C7-N8-C9 17°; C7-N8-C9-C10 164°; N8-C9-C10-N11 -9°; N12-C13-C14-C15 25°; hydrogen bond O16-H···N12 2.06 Å | 0.000 |
| 2 | C1-S2-C3-C4 2°; C6-C7-N8-C9 -135°; C7-N8-C9-C10 64°; N8-C9-C10-N11 57°; N12-C13-C14-C15 26°; hydrogen bond O16-H···N12 2.05 Å | 0.044 |
| 3 | C1-S2-C3-C4 174°; C6-C7-N8-C9 -171°; C7-N8-C9-C10 -76°; N8-C9-C10-N11 119°; N12-C13-C14-C15 -54° | 0.077 |
| 4 | C1-S2-C3-C4 -67°; C6-C7-N8-C9 -16°; C7-N8-C9-C10 83°; N8-C9-C10-N11 -121°; N12-C13-C14-C15 -19°; hydrogen bond O16-H···N12 2.06 Å | 0.083 |
| 5 | C1-S2-C3-C4 73°; C6-C7-N8-C9 164°; C7-N8-C9-C10 179°; N8-C9-C10-N11 102°; N12-C13-C14-C15 19°; hydrogen bond O16-H···N12 2.07 Å | 0.094 |

CSc1cccc(O)c1CCc1ccc(C(N)=O)cc1:

| conformer | shape | ΔE (eV) |
| --- | --- | --- |
| 1 | C1-S2-C3-C4 2°; C6-C7-O8-H27 153°; C7-C9-C10-C11 95°; C9-C10-C11-C12 -64°; C10-C11-C12-C13 91° | 0.000 |
| 2 | C1-S2-C3-C4 1°; C6-C7-O8-H27 7°; C7-C9-C10-C11 95°; C9-C10-C11-C12 -62°; C10-C11-C12-C13 88° | 0.016 |
| 3 | C1-S2-C3-C4 3°; C6-C7-O8-H27 -2°; C7-C9-C10-C11 77°; C9-C10-C11-C12 63°; C10-C11-C12-C13 -86° | 0.033 |
| 4 | C1-S2-C3-C4 76°; C6-C7-O8-H27 151°; C7-C9-C10-C11 94°; C9-C10-C11-C12 -63°; C10-C11-C12-C13 91° | 0.058 |
| 5 | C1-S2-C3-C4 -95°; C6-C7-O8-H27 178°; C7-C9-C10-C11 -86°; C9-C10-C11-C12 -179°; C10-C11-C12-C13 77° | 0.126 |